**Bonds broken and formed (computed, gas phase, 298.15 K, bond dissociation enthalpies in kcal/mol, ±0.5 kcal/mol)**

CC(=O)OC(C)CCO + chloromethane (CCl) → methanol (CO) + CC(=O)OC(C)CCCl; broken O-C in CC(=O)OC(C)CCO 97.3, C-Cl in chloromethane (CCl) 83.6; formed O-C in methanol (CO) 91.8, C-Cl in CC(=O)OC(C)CCCl 85.2; ΔH 180.9 - 177.0 = 3.9 kcal/mol

CC(=O)OC(C)CCl + hydrogen sulfide (S) → CC(=O)OC(C)S + chloromethane (CCl); broken C-C in CC(=O)OC(C)CCl 87.2, S-H in hydrogen sulfide (S) 90.9; formed C-S in CC(=O)OC(C)S 74.2, C-H in chloromethane (CCl) 99.1; ΔH 178.1 - 173.3 = 4.8 kcal/mol

CC(=O)OC(C)CS + hydrogen bromide (Br) → SCBr + ethyl acetate (CCOC(C)=O); broken C-C in CC(=O)OC(C)CS 83.1, Br-H in hydrogen bromide (Br) 87.2; formed C-Br in SCBr 62.3, C-H in ethyl acetate (CCOC(C)=O) 97.8; ΔH 170.3 - 160.1 = 10.2 kcal/mol

CC(=O)OC(C)P(C)C + hydrogen chloride (Cl) → CC(=O)OC(CCl)P(C)C + hydrogen ([H][H]); broken C-H in CC(=O)OC(C)P(C)C 101.2, Cl-H in hydrogen chloride (Cl) 103.0; formed C-Cl in CC(=O)OC(CCl)P(C)C 83.6, H-H in hydrogen ([H][H]) 104.1; ΔH 204.2 - 187.7 = 16.5 kcal/mol

CC(=O)OC(C)[SiH3] + hydrogen bromide (Br) → bromomethane (CBr) + CC(=O)OC[SiH3]; broken C-C in CC(=O)OC(C)[SiH3] 82.7, Br-H in hydrogen bromide (Br) 87.2; formed C-Br in bromomethane (CBr) 70.2, C-H in CC(=O)OC[SiH3] 92.1; ΔH 169.9 - 162.3 = 7.6 kcal/mol

CCCC(C)OC(C)=O + ammonia (N) → acetamide (CC(N)=O) + CCCC(C)O; broken C-O in CCCC(C)OC(C)=O 101.2, N-H in ammonia (N) 107.2; formed C-N in acetamide (CC(N)=O) 98.0, O-H in CCCC(C)O 106.0; ΔH 208.4 - 204.0 = 4.4 kcal/mol